Electron affinities of radicals, calculated (gas phase, 298.15 K, machine-learned potential, ±0.5 kcal/mol):

radical: anion, electron affinity (kcal/mol)
[CH2]C(=O)OCSCS: [CH2-]C(=O)OCSCS, 54.7
CC(=O)OCSC[S]: CC(=O)OCSC[S-], 59.2